## Reaction thermochemistry (calculated, gas phase, 298.15 K, ±0.03 eV)

{"reaction": "COCOC(=O)C(N)S + methane, C → COCOC(C)=O + NCS", "type": "exchange of groups with methane", "heat_of_reaction_ev": 0.098}
{"reaction": "COCOC(=O)C(N)S + chlorine, ClCl → COC(Cl)OC(=O)C(N)S + hydrogen chloride, Cl", "type": "chlorination of a saturated carbon", "heat_of_reaction_ev": -1.357}
{"reaction": "COCOC(=O)C(N)S + methane, C → CC(N)S + COCOC=O", "type": "exchange of groups with methane", "heat_of_reaction_ev": 0.283}
{"reaction": "COCOC(=O)C(N)S + chlorine, ClCl → COCOC(=O)C(N)(S)Cl + hydrogen chloride, Cl", "type": "chlorination of a saturated carbon", "heat_of_reaction_ev": -1.243}
{"reaction": "COCOC(=O)C(N)S + water, O → COCO + NC(S)C(=O)O", "type": "hydrolysis of the C(=O)-O bond", "heat_of_reaction_ev": 0.012}
{"reaction": "COCOC(=O)C(N)S(C)(=O)=O + chlorine, ClCl → COCOC(=O)C(N)(Cl)S(C)(=O)=O + hydrogen chloride, Cl", "type": "chlorination of a saturated carbon", "heat_of_reaction_ev": -1.165}
{"reaction": "COCOC(=O)C(N)S(C)(=O)=O + chlorine, ClCl → CS(=O)(=O)C(N)C(=O)OCOCCl + hydrogen chloride, Cl", "type": "chlorination of a saturated carbon", "heat_of_reaction_ev": -1.367}
{"reaction": "COCOC(=O)C(N)S(C)(=O)=O + methane, C → COCOC(C)=O + CS(=O)(=O)CN", "type": "exchange of groups with methane", "heat_of_reaction_ev": 0.111}
{"reaction": "COCOC(=O)C(N)S(C)(=O)=O + water, O → COCO + CS(=O)(=O)C(N)C(=O)O", "type": "hydrolysis of the C(=O)-O bond", "heat_of_reaction_ev": 0.106}
{"reaction": "COCOC(=O)C(N)S(C)(=O)=O + methane, C → CC(N)S(C)(=O)=O + COCOC=O", "type": "exchange of groups with methane", "heat_of_reaction_ev": 0.262}
{"reaction": "COCOC(=O)C(N)c1ccccc1 + chlorine, ClCl → COC(Cl)OC(=O)C(N)c1ccccc1 + hydrogen chloride, Cl", "type": "chlorination of a saturated carbon", "heat_of_reaction_ev": -1.361}
{"reaction": "COCOC(=O)C(N)c1ccccc1 + chlorine, ClCl → COCOC(=O)C(N)c1ccc(Cl)cc1 + hydrogen chloride, Cl", "type": "chlorination of the aromatic ring", "heat_of_reaction_ev": -1.299}
{"reaction": "COCOC(=O)C(N)c1ccccc1 + nitric acid, O[N+](=O)[O-] → COCOC(=O)C(N)c1ccccc1[N+](=O)[O-] + water, O", "type": "nitration of the aromatic ring with nitric acid", "heat_of_reaction_ev": -1.212}
{"reaction": "COCOC(=O)C(N)c1ccccc1 + methane, C → COCOC(C)=O + aminomethylbenzene, NCc1ccccc1", "type": "exchange of groups with methane", "heat_of_reaction_ev": 0.189}
{"reaction": "COCOC(=O)C(N)c1ccccc1 + methane, C → COCOC(=O)CN + toluene, Cc1ccccc1", "type": "exchange of groups with methane", "heat_of_reaction_ev": 0.170}
{"reaction": "COCOC(=O)C(N)c1ccccc1 + nitric acid, O[N+](=O)[O-] → COCOC(=O)C(N)c1cccc([N+](=O)[O-])c1 + water, O", "type": "nitration of the aromatic ring with nitric acid", "heat_of_reaction_ev": -1.358}
{"reaction": "COCOC(=O)C(N)c1ccccc1 + water, O → COCO + NC(C(=O)O)c1ccccc1", "type": "hydrolysis of the C(=O)-O bond", "heat_of_reaction_ev": 0.064}
{"reaction": "COCOC(=O)C(N)c1ccccc1 + chlorine, ClCl → COCOC(=O)C(N)c1ccccc1Cl + hydrogen chloride, Cl", "type": "chlorination of the aromatic ring", "heat_of_reaction_ev": -1.257}
{"reaction": "CS(=O)(=O)C(N)C(=O)OCC#N + methane, C → acetonitrile, CC#N + COC(=O)C(N)S(C)(=O)=O", "type": "exchange of groups with methane", "heat_of_reaction_ev": -0.166}
{"reaction": "CS(=O)(=O)C(N)C(=O)OCC#N + water, O → CS(=O)(=O)C(N)C(=O)O + N#CCO", "type": "hydrolysis of the C(=O)-O bond", "heat_of_reaction_ev": 0.089}
{"reaction": "CS(=O)(=O)C(N)C(=O)OCC#N + water, O → CS(=O)(=O)C(N)C(=O)OCC(N)=O", "type": "addition of water to the C≡N bond", "heat_of_reaction_ev": -1.136}
{"reaction": "CS(=O)(=O)C(N)C(=O)OCC#N + chlorine, ClCl → CS(=O)(=O)C(N)(Cl)C(=O)OCC#N + hydrogen chloride, Cl", "type": "chlorination of a saturated carbon", "heat_of_reaction_ev": -1.089}
{"reaction": "CS(=O)(=O)C(N)C(=O)OCC#N + chlorine, ClCl → CS(=O)(=O)C(N)C(=O)OC(Cl)C#N + hydrogen chloride, Cl", "type": "chlorination of a saturated carbon", "heat_of_reaction_ev": -0.975}
{"reaction": "CS(=O)(=O)C(N)C(=O)OCC#N + methane, C → CC(=O)OCC#N + CS(=O)(=O)CN", "type": "exchange of groups with methane", "heat_of_reaction_ev": 0.013}
{"reaction": "CS(=O)(=O)C(N)C(=O)OCC(F)(F)F + methane, C → CCOC(=O)C(N)S(C)(=O)=O + fluoroform, FC(F)F", "type": "exchange of groups with methane", "heat_of_reaction_ev": 0.101}
{"reaction": "CS(=O)(=O)C(N)C(=O)OCC(F)(F)F + water, O → CS(=O)(=O)C(N)C(=O)O + OCC(F)(F)F", "type": "hydrolysis of the C(=O)-O bond", "heat_of_reaction_ev": 0.051}
{"reaction": "CS(=O)(=O)C(N)C(=O)OCC(F)(F)F + chlorine, ClCl → NC(C(=O)OCC(F)(F)F)S(=O)(=O)CCl + hydrogen chloride, Cl", "type": "chlorination of a saturated carbon", "heat_of_reaction_ev": -1.015}
{"reaction": "CS(=O)(=O)C(N)C(=O)OCC(F)(F)F + methane, C → CC(N)S(C)(=O)=O + O=COCC(F)(F)F", "type": "exchange of groups with methane", "heat_of_reaction_ev": 0.172}
{"reaction": "CS(=O)(=O)C(N)C(=O)OCC(F)(F)F + chlorine, ClCl → CS(=O)(=O)C(N)(Cl)C(=O)OCC(F)(F)F + hydrogen chloride, Cl", "type": "chlorination of a saturated carbon", "heat_of_reaction_ev": -1.102}
{"reaction": "CS(=O)(=O)C(N)C(=O)OCC1CC1 + methane, C → CC(=O)OCC1CC1 + CS(=O)(=O)CN", "type": "exchange of groups with methane", "heat_of_reaction_ev": 0.091}
{"reaction": "CS(=O)(=O)C(N)C(=O)OCC1CC1 + methane, C → methylcyclopropane, CC1CC1 + COC(=O)C(N)S(C)(=O)=O", "type": "exchange of groups with methane", "heat_of_reaction_ev": 0.267}
{"reaction": "CS(=O)(=O)C(N)C(=O)OCC1CC1 + chlorine, ClCl → CS(=O)(=O)C(N)C(=O)OC(Cl)C1CC1 + hydrogen chloride, Cl", "type": "chlorination of a saturated carbon", "heat_of_reaction_ev": -1.280}
{"reaction": "CS(=O)(=O)C(N)C(=O)OCC1CC1 + chlorine, ClCl → CS(=O)(=O)C(N)C(=O)OCC1(Cl)CC1 + hydrogen chloride, Cl", "type": "chlorination of a saturated carbon", "heat_of_reaction_ev": -1.215}
{"reaction": "CS(=O)(=O)C(N)C(=O)OCC1CC1 + hydrogen, [H][H] → CCCCOC(=O)C(N)S(C)(=O)=O", "type": "opening of the three-membered ring with hydrogen", "heat_of_reaction_ev": -1.533}
{"reaction": "CS(=O)(=O)C(N)C(=O)OCC1CC1 + water, O → CS(=O)(=O)C(N)C(=O)O + hydroxymethylcyclopropane, OCC1CC1", "type": "hydrolysis of the C(=O)-O bond", "heat_of_reaction_ev": 0.241}
{"reaction": "CS(=O)(=O)C(N)C(=O)OCC1CC1 + hydrogen, [H][H] → CC(C)COC(=O)C(N)S(C)(=O)=O", "type": "opening of the three-membered ring with hydrogen", "heat_of_reaction_ev": -1.671}